## Electron affinities of radicals, computed (gas phase, 298.15 K, machine-learned potential, ±2 kJ/mol)

radical	anion	electron affinity (kJ/mol)
NC[SiH2][CH]C=O	NC[SiH2][CH-]C=O	249
[NH]c1ccc(C[SiH2]F)cc1	[NH-]c1ccc(C[SiH2]F)cc1	172
[NH]c1ccc(C[SiH2]c2ccco2)cc1	[NH-]c1ccc(C[SiH2]c2ccco2)cc1	164
O=C(O)[CH][SiH2]C[N+](=O)[O-]	O=C(O)[CH-][SiH2]C[N+](=O)[O-]	288
[O]C(=O)[SiH2]Cc1cccs1	O=C([O-])[SiH2]Cc1cccs1	302
O=C[CH][SiH2]O	O=C[CH-][SiH2]O	263
[O][SiH2]CC=O	O=CC[SiH2][O-]	367